Calculated tautomeric equilibria (isolated molecules, 298.15 K, from a machine-learned potential, ±0.4 kcal/mol)

tautomer A	tautomer B	ΔH (A to B) (kcal/mol)	ΔG (A to B) (kcal/mol)
C[Si](C)(C)CC=O	C[Si](C)(C)C=CO	8.5	8.7
COC(S)=CCc1ccccc1	COC(=S)CCc1ccccc1	-15.7	-15.3
C=C(O)CC(C)=CSC	CSC=C(C)CC(C)=O	-11.5	-12.4
CSC=C(C)C=C(C)O	CSC=C(C)CC(C)=O	-7.8	-7.9